## Bonds broken and formed, calculated (gas phase, 298.15 K, bond dissociation enthalpies in kcal/mol, ±0.5 kcal/mol)

CCOc1cccc(F)c1 + S → Fc1cccc(OCS)c1 + C; broken C-C in CCOc1cccc(F)c1 89.2, S-H in S 90.9; formed C-S in Fc1cccc(OCS)c1 72.2, C-H in C 104.7; ΔH 180.1 - 176.9 = 3.2 kcal/mol

CCOc1cccc(N)c1 + F → Nc1cccc(F)c1 + CCO; broken C-O in CCOc1cccc(N)c1 102.0, F-H in F 136.3; formed C-F in Nc1cccc(F)c1 126.7, O-H in CCO 104.8; ΔH 238.3 - 231.5 = 6.8 kcal/mol

CCOc1cccc(O)c1 + Cl → CCOc1cc(O)cc(Cl)c1 + [H][H]; broken C-H in CCOc1cccc(O)c1 112.6, Cl-H in Cl 103.0; formed C-Cl in CCOc1cc(O)cc(Cl)c1 96.7, H-H in [H][H] 104.1; ΔH 215.6 - 200.8 = 14.8 kcal/mol

CCOc1cccc([N+](=O)[O-])c1 + Cl → CCOc1cc([N+](=O)[O-])ccc1Cl + [H][H]; broken C-H in CCOc1cccc([N+](=O)[O-])c1 113.8, Cl-H in Cl 103.0; formed C-Cl in CCOc1cc([N+](=O)[O-])ccc1Cl 95.7, H-H in [H][H] 104.1; ΔH 216.8 - 199.8 = 17.0 kcal/mol